**Bond dissociation enthalpies (computed, gas phase, 298.15 K, ±1.8 kJ/mol)**

CC(C)C=CBr:

{"bond": "C-H", "radicals_formed": "CC(C)C=[C]Br + hydrogen atom, [H]", "bond_dissociation_enthalpy_kj_per_mol": 454.2}
{"bond": "C-H", "radicals_formed": "CC(C)[C]=CBr + hydrogen atom, [H]", "bond_dissociation_enthalpy_kj_per_mol": 444.6}
{"bond": "C-H", "radicals_formed": "[CH2]C(C)C=CBr + hydrogen atom, [H]", "bond_dissociation_enthalpy_kj_per_mol": 427.2}
{"bond": "C-C", "radicals_formed": "isopropyl radical, C[CH]C + [CH]=CBr", "bond_dissociation_enthalpy_kj_per_mol": 413.9}
{"bond": "C-H", "radicals_formed": "C[C](C)C=CBr + hydrogen atom, [H]", "bond_dissociation_enthalpy_kj_per_mol": 346.2}
{"bond": "C-Br", "radicals_formed": "[CH]=CC(C)C + bromine atom, [Br]", "bond_dissociation_enthalpy_kj_per_mol": 338.3}
{"bond": "C-C", "radicals_formed": "methyl radical, [CH3] + C[CH]C=CBr", "bond_dissociation_enthalpy_kj_per_mol": 305.3}

CS(=O)C=CBr:

{"bond": "C-H", "radicals_formed": "CS(=O)C=[C]Br + hydrogen atom, [H]", "bond_dissociation_enthalpy_kj_per_mol": 454.4}
{"bond": "C-H", "radicals_formed": "CS(=O)[C]=CBr + hydrogen atom, [H]", "bond_dissociation_enthalpy_kj_per_mol": 453.6}
{"bond": "C-H", "radicals_formed": "[CH2]S(=O)C=CBr + hydrogen atom, [H]", "bond_dissociation_enthalpy_kj_per_mol": 428.8}
{"bond": "C-Br", "radicals_formed": "[CH]=CS(C)=O + bromine atom, [Br]", "bond_dissociation_enthalpy_kj_per_mol": 330.0}
{"bond": "C-S", "radicals_formed": "C[S]=O + [CH]=CBr", "bond_dissociation_enthalpy_kj_per_mol": 261.8}
{"bond": "C-S", "radicals_formed": "methyl radical, [CH3] + O=[S]C=CBr", "bond_dissociation_enthalpy_kj_per_mol": 214.2}

CSC=CBr:

{"bond": "C-H", "radicals_formed": "CSC=[C]Br + hydrogen atom, [H]", "bond_dissociation_enthalpy_kj_per_mol": 457.8}
{"bond": "C-H", "radicals_formed": "CS[C]=CBr + hydrogen atom, [H]", "bond_dissociation_enthalpy_kj_per_mol": 426.4}
{"bond": "C-H", "radicals_formed": "[CH2]SC=CBr + hydrogen atom, [H]", "bond_dissociation_enthalpy_kj_per_mol": 394.5}
{"bond": "C-S", "radicals_formed": "C[S] + [CH]=CBr", "bond_dissociation_enthalpy_kj_per_mol": 353.4}
{"bond": "C-Br", "radicals_formed": "[CH]=CSC + bromine atom, [Br]", "bond_dissociation_enthalpy_kj_per_mol": 339.2}
{"bond": "C-S", "radicals_formed": "methyl radical, [CH3] + [S]C=CBr", "bond_dissociation_enthalpy_kj_per_mol": 279.9}

FC=CBr:

{"bond": "C-F", "radicals_formed": "fluorine atom, [F] + [CH]=CBr", "bond_dissociation_enthalpy_kj_per_mol": 504.2}
{"bond": "C-H", "radicals_formed": "F[C]=CBr + hydrogen atom, [H]", "bond_dissociation_enthalpy_kj_per_mol": 471.0}
{"bond": "C-H", "radicals_formed": "FC=[C]Br + hydrogen atom, [H]", "bond_dissociation_enthalpy_kj_per_mol": 467.4}
{"bond": "C-Br", "radicals_formed": "[CH]=CF + bromine atom, [Br]", "bond_dissociation_enthalpy_kj_per_mol": 340.1}

N#CCC=CBr:

{"bond": "C-H", "radicals_formed": "N#CCC=[C]Br + hydrogen atom, [H]", "bond_dissociation_enthalpy_kj_per_mol": 457.7}
{"bond": "C-H", "radicals_formed": "N#CC[C]=CBr + hydrogen atom, [H]", "bond_dissociation_enthalpy_kj_per_mol": 457.3}
{"bond": "C-C", "radicals_formed": "[C]#N + [CH2]C=CBr", "bond_dissociation_enthalpy_kj_per_mol": 431.9}
{"bond": "C-C", "radicals_formed": "[CH2]C#N + [CH]=CBr", "bond_dissociation_enthalpy_kj_per_mol": 384.8}
{"bond": "C-H", "radicals_formed": "N#C[CH]C=CBr + hydrogen atom, [H]", "bond_dissociation_enthalpy_kj_per_mol": 338.1}
{"bond": "C-Br", "radicals_formed": "[CH]=CCC#N + bromine atom, [Br]", "bond_dissociation_enthalpy_kj_per_mol": 336.6}

N#Cc1ccc(C=CBr)cc1:

{"bond": "C-C", "radicals_formed": "[C]#N + BrC=Cc1cc[c]cc1", "bond_dissociation_enthalpy_kj_per_mol": 559.8}
{"bond": "C-C", "radicals_formed": "N#Cc1cc[c]cc1 + [CH]=CBr", "bond_dissociation_enthalpy_kj_per_mol": 481.8}
{"bond": "C-H", "radicals_formed": "N#Cc1[c]cc(C=CBr)cc1 + hydrogen atom, [H]", "bond_dissociation_enthalpy_kj_per_mol": 479.4}
{"bond": "C-H", "radicals_formed": "N#Cc1c[c]c(C=CBr)cc1 + hydrogen atom, [H]", "bond_dissociation_enthalpy_kj_per_mol": 469.3}
{"bond": "C-H", "radicals_formed": "N#Cc1ccc(C=[C]Br)cc1 + hydrogen atom, [H]", "bond_dissociation_enthalpy_kj_per_mol": 452.0}
{"bond": "C-H", "radicals_formed": "N#Cc1ccc([C]=CBr)cc1 + hydrogen atom, [H]", "bond_dissociation_enthalpy_kj_per_mol": 425.4}
{"bond": "C-Br", "radicals_formed": "[CH]=Cc1ccc(C#N)cc1 + bromine atom, [Br]", "bond_dissociation_enthalpy_kj_per_mol": 332.2}